Conformers, computed (gas phase, atoms numbered as in the SMILES, hydrogens last, ±0.4 kJ/mol)

C=CCC[SiH2]c1ccc(N)cc1

| conformer | shape | relative energy (kJ/mol) |
| --- | --- | --- |
| 1 | C1-C2-C3-C4 124°; C2-C3-C4-Si5 -63°; C3-C4-Si5-C6 -49°; C4-Si5-C6-C7 103°; C8-C9-N10-H24 156° | 0.0 |
| 2 | C1-C2-C3-C4 -121°; C2-C3-C4-Si5 63°; C3-C4-Si5-C6 50°; C4-Si5-C6-C7 70°; C8-C9-N10-H24 -26° | 0.2 |
| 3 | C1-C2-C3-C4 118°; C2-C3-C4-Si5 179°; C3-C4-Si5-C6 -60°; C4-Si5-C6-C7 97°; C8-C9-N10-H24 157° | 0.7 |
| 4 | C1-C2-C3-C4 120°; C2-C3-C4-Si5 -180°; C3-C4-Si5-C6 58°; C4-Si5-C6-C7 75°; C8-C9-N10-H24 157° | 0.7 |
| 5 | C1-C2-C3-C4 119°; C2-C3-C4-Si5 180°; C3-C4-Si5-C6 59°; C4-Si5-C6-C7 -105°; C8-C9-N10-H24 26° | 0.8 |

C#Cc1cccnc1[S@@](C)=O

| conformer | shape | relative energy (kJ/mol) |
| --- | --- | --- |
| 1 | N7-C8-S9-C10 3° | 0.0 |
| 2 | N7-C8-S9-C10 91° | 0.6 |